Relaxed molecules, calculated positions (Å). Atoms in the order of the SMILES, hydrogens last

Positions:
O1 0.153 -2.786 0.342
S2 -0.508 -2.396 -0.853
O3 -0.981 -3.312 -1.807
O4 -1.739 -1.496 -0.467
O5 0.426 -1.400 -1.638
C6 1.341 -0.585 -0.861
C7 0.617 0.461 -0.067
C8 -0.008 1.532 -0.699
C9 -0.701 2.455 0.072
N10 -0.806 2.379 1.403
C11 -0.202 1.351 2.002
C12 0.513 0.371 1.318
H13 -1.524 -0.996 0.333
H14 1.976 -0.133 -1.618
H15 1.930 -1.236 -0.221
H16 0.033 1.639 -1.774
H17 -1.197 3.294 -0.395
H18 -0.295 1.306 3.080
H19 0.972 -0.449 1.853

Bonds of each atom but hydrogen, with their lengths:
O1: S2 1.420
S2: O1 1.420, O3 1.405, O4 1.573, O5 1.575
O3: S2 1.405
O4: S2 1.573, H13 0.968
O5: S2 1.575, C6 1.451
C6: O5 1.451, C7 1.500, H14 1.087, H15 1.086
C7: C6 1.500, C8 1.392, C12 1.392
C8: C7 1.392, C9 1.388, H16 1.081
C9: C8 1.388, N10 1.337, H17 1.081
N10: C9 1.337, C11 1.334
C11: N10 1.334, C12 1.393, H18 1.083
C12: C7 1.392, C11 1.393, H19 1.081

Double bonds: O1=S2, S2=O3
Aromatic bonds: C7:C8, C7:C12, C8:C9, C9:N10, N10:C11, C11:C12

SMILES: O=S(=O)(O)OCc1ccncc1

---

Positions:
C1 -1.787 0.064 0.530
C2 -0.428 0.748 0.452
C3 0.220 0.782 1.837
C4 -0.601 2.171 -0.065
N5 0.416 0.056 -0.532
C6 0.520 -1.327 -0.546
F7 1.099 -1.897 0.627
C8 1.472 -1.747 -1.656
O9 2.415 -1.099 -2.020
O10 1.147 -2.947 -2.153
H11 -2.235 -0.020 -0.459
H12 -1.714 -0.929 0.974
H13 -2.451 0.656 1.158
H14 1.201 1.256 1.785
H15 -0.398 1.358 2.527
H16 0.350 -0.222 2.233
H17 -1.104 2.169 -1.030
H18 0.370 2.654 -0.186
H19 -1.185 2.762 0.639
H20 1.316 0.496 -0.668
H21 -0.445 -1.816 -0.641
H22 1.822 -3.169 -2.809

Bonds of each atom but hydrogen, with their lengths:
C1: C2 1.523, H11 1.089, H12 1.090, H13 1.089
C2: C1 1.523, C3 1.529, C4 1.524, N5 1.470
C3: C2 1.529, H14 1.091, H15 1.091, H16 1.087
C4: C2 1.524, H17 1.088, H18 1.091, H19 1.089
N5: C2 1.470, C6 1.387, H20 1.011
C6: N5 1.387, F7 1.427, C8 1.521, H21 1.086
F7: C6 1.427
C8: C6 1.521, O9 1.201, O10 1.339
O9: C8 1.201
O10: C8 1.339, H22 0.967

Double bond: C8=O9

SMILES: CC(C)(C)N[C@H](F)C(=O)O

---

Positions:
O1 -0.235 0.333 -1.521
C2 0.025 0.529 -0.338
C3 -1.047 1.027 0.586
B4 -2.419 0.211 0.464
O5 -3.263 0.068 1.521
O6 -2.806 -0.328 -0.709
C7 1.410 0.289 0.189
B8 2.176 -0.940 -0.466
O9 1.871 -1.415 -1.695
O10 3.185 -1.496 0.255
H11 -1.292 2.042 0.253
H12 -0.681 1.104 1.609
H13 -2.933 0.460 2.329
H14 -2.134 -0.179 -1.387
H15 1.420 0.242 1.277
H16 1.988 1.183 -0.078
H17 1.127 -0.920 -2.064
H18 3.608 -2.211 -0.226

Bonds of each atom but hydrogen, with their lengths:
O1: C2 1.227
C2: O1 1.227, C3 1.500, C7 1.501
C3: C2 1.500, B4 1.601, H11 1.096, H12 1.089
B4: C3 1.601, O5 1.360, O6 1.348
O5: B4 1.360, H13 0.957
O6: B4 1.348, H14 0.966
C7: C2 1.501, B8 1.589, H15 1.089, H16 1.098
B8: C7 1.589, O9 1.352, O10 1.359
O9: B8 1.352, H17 0.967
O10: B8 1.359, H18 0.960

Double bond: O1=C2

SMILES: O=C(CB(O)O)CB(O)O

---

Positions:
C1 1.491 -3.409 -1.464
O2 0.188 -3.799 -1.090
C3 -0.219 -3.196 0.129
C4 -0.464 -1.728 -0.033
C5 0.109 -0.717 0.640
C6 1.088 -0.914 1.766
C7 -0.230 0.688 0.309
C8 -0.192 1.690 1.283
C9 -0.524 3.005 0.987
C10 -0.894 3.370 -0.305
N11 -1.161 4.703 -0.626
C12 -0.912 2.383 -1.294
C13 -0.585 1.072 -0.989
H14 1.726 -3.928 -2.388
H15 2.220 -3.694 -0.697
H16 1.560 -2.331 -1.626
H17 0.517 -3.408 0.909
H18 -1.147 -3.699 0.400
H19 -1.193 -1.490 -0.799
H20 0.617 -0.718 2.730
H21 1.924 -0.223 1.667
H22 1.479 -1.927 1.795
H23 0.087 1.444 2.298
H24 -0.491 3.757 1.766
H25 -1.757 4.821 -1.429
H26 -1.484 5.256 0.151
H27 -1.166 2.652 -2.312
H28 -0.585 0.336 -1.780

Bonds of each atom but hydrogen, with their lengths:
C1: O2 1.411, H14 1.086, H15 1.096, H16 1.092
O2: C1 1.411, C3 1.420
C3: O2 1.420, C4 1.497, H17 1.093, H18 1.090
C4: C3 1.497, C5 1.343, H19 1.084
C5: C4 1.343, C6 1.505, C7 1.483
C6: C5 1.505, H20 1.091, H21 1.089, H22 1.086
C7: C5 1.483, C8 1.398, C13 1.399
C8: C7 1.398, C9 1.388, H23 1.081
C9: C8 1.388, C10 1.393, H24 1.083
C10: C9 1.393, N11 1.397, C12 1.397
N11: C10 1.397, H25 1.007, H26 1.007
C12: C10 1.397, C13 1.385, H27 1.083
C13: C7 1.399, C12 1.385, H28 1.080

Double bond: C4=C5
Aromatic bonds: C7:C8, C7:C13, C8:C9, C9:C10, C10:C12, C12:C13

SMILES: COC/C=C(\C)c1ccc(N)cc1

---

Positions:
C1 -0.882 0.420 -1.804
C2 -0.374 -0.583 -0.764
C3 0.676 -1.466 -1.383
C4 1.975 -1.413 -1.080
C5 2.550 -0.453 -0.080
C6 1.556 0.645 0.278
C7 0.166 0.062 0.522
C8 -0.767 1.107 1.126
C9 -2.151 0.588 1.454
O10 -2.011 -0.477 2.387
H11 -1.171 -0.101 -2.718
H12 -1.751 0.973 -1.449
H13 -0.105 1.137 -2.068
H14 -1.216 -1.225 -0.488
H15 0.338 -2.172 -2.134
H16 2.660 -2.094 -1.571
H17 2.836 -1.003 0.822
H18 3.471 -0.022 -0.475
H19 1.509 1.377 -0.533
H20 1.894 1.181 1.167
H21 0.272 -0.743 1.254
H22 -0.866 1.962 0.453
H23 -0.318 1.482 2.049
H24 -2.655 0.236 0.549
H25 -2.754 1.395 1.882
H26 -2.884 -0.808 2.602

Bonds of each atom but hydrogen, with their lengths:
C1: C2 1.532, H11 1.091, H12 1.089, H13 1.090
C2: C1 1.532, C3 1.505, C7 1.537, H14 1.094
C3: C2 1.505, C4 1.335, H15 1.085
C4: C3 1.335, C5 1.501, H16 1.084
C5: C4 1.501, C6 1.524, H17 1.094, H18 1.091
C6: C5 1.524, C7 1.527, H19 1.094, H20 1.092
C7: C2 1.537, C6 1.527, C8 1.526, H21 1.093
C8: C7 1.526, C9 1.514, H22 1.093, H23 1.093
C9: C8 1.514, O10 1.423, H24 1.094, H25 1.095
O10: C9 1.423, H26 0.958

Double bond: C3=C4

SMILES: C[C@H]1C=CCC[C@H]1CCO

---

Positions:
C1 -1.403 -1.517 1.093
C2 -1.035 -0.555 0.003
O3 -1.783 0.314 -0.393
C4 0.330 -0.713 -0.590
N5 0.648 0.040 -1.802
C6 1.268 0.446 -0.550
C7 0.874 1.726 0.112
F8 1.154 1.646 1.443
F9 1.628 2.737 -0.390
H10 -2.374 -1.261 1.503
H11 -1.426 -2.531 0.693
H12 -0.644 -1.492 1.875
H13 0.763 -1.702 -0.528
H14 -0.152 0.643 -1.990
H15 2.327 0.235 -0.471
H16 -0.175 1.985 -0.006

Bonds of each atom but hydrogen, with their lengths:
C1: C2 1.500, H10 1.085, H11 1.090, H12 1.090
C2: C1 1.500, O3 1.213, C4 1.497
O3: C2 1.213
C4: C2 1.497, N5 1.462, C6 1.492, H13 1.081
N5: C4 1.462, C6 1.455, H14 1.019
C6: C4 1.492, N5 1.455, C7 1.494, H15 1.083
C7: C6 1.494, F8 1.362, F9 1.357, H16 1.087
F8: C7 1.362
F9: C7 1.357

Double bond: C2=O3

SMILES: CC(=O)[C@H]1N[C@H]1C(F)F